Bond dissociation enthalpies of C#Cc1cc(C#N)n[nH]1, calculated (isolated molecules, 298.15 K, from a machine-learned potential, ±2 kJ/mol)

bond  radicals formed                             bond dissociation enthalpy (kJ/mol)
C-C   [C]#C + N#Cc1c[c][nH]n1                     612
C-C   C#Cc1c[c]n[nH]1 + [C]#N                     570
C-H   [C]#Cc1cc(C#N)n[nH]1 + [H] (hydrogen atom)  549
C-H   C#Cc1[c]c(C#N)n[nH]1 + [H] (hydrogen atom)  514
N-H   C#CC1=CC(C#N)=N[N]1 + [H] (hydrogen atom)   442